Calculated bonds broken and formed (gas phase, 298.15 K, bond dissociation enthalpies in kJ/mol, machine-learned potential, ±3 kJ/mol)

C#Cc1ccc2nc(S(C)(=O)=O)[nH]c2c1 + chlorine, ClCl -> CS(=O)(=O)c1nc2ccc(Cl)cc2[nH]1 + chloroacetylene, C#CCl; broken C-C in C#Cc1ccc2nc(S(C)(=O)=O)[nH]c2c1 585.8, Cl-Cl in chlorine, ClCl 242.0; formed C-Cl in CS(=O)(=O)c1nc2ccc(Cl)cc2[nH]1 404.4, C-Cl in chloroacetylene, C#CCl 458.6; ΔH 827.8 - 863.0 = -35.2 kJ/mol

C=Cc1cccc(C(=O)OCC=O)c1 + hydrogen fluoride, F -> C=Cc1cccc(F)c1 + O=CCOC=O; broken C-C in C=Cc1cccc(C(=O)OCC=O)c1 456.8, F-H in hydrogen fluoride, F 570.3; formed C-F in C=Cc1cccc(F)c1 528.9, C-H in O=CCOC=O 420.4; ΔH 1027.1 - 949.3 = 77.8 kJ/mol